## Proton affinities (calculated, gas phase, 298.15 K, from a machine-learned potential, ±0.5 kcal/mol)

### CCC=CCC(=O)O

{"ion_formed": "CCC=CCC(O)=[OH+]", "atom": "O", "proton_affinity_kcal_per_mol": 198.1}

### CCC=CCC(C)=O

{"ion_formed": "CCC=CCC(C)=[OH+]", "atom": "O", "proton_affinity_kcal_per_mol": 204.1}